Geometry, calculated (gas phase, Å, at the energy minimum):

N#CC[C@@H](S)CO, C4H7NOS:

Rotational constants (GHz): 2.111, 2.047, 1.256

14
C4H7NOS
H 0.29 1.07 1.45
O -0.57 1.73 -0.92
H -0.50 2.07 -1.81
H 1.65 -1.64 0.23
H 0.67 0.13 -1.41
S 1.79 -0.71 1.18
H 1.48 1.50 -0.63
N -0.91 -2.46 -0.99
C -0.96 -1.61 -0.20
H -1.10 -0.92 1.76
C 0.35 0.28 0.70
C -0.96 -0.51 0.76
H -1.79 0.15 0.53
C 0.56 0.92 -0.66

OCC(=S)[C@@H]1CO1, C4H6O2S:

Rotational constants (GHz): 3.309, 1.658, 1.202

13
C4H6O2S
H 0.82 -2.06 0.04
C -0.15 -1.00 -1.63
H 0.09 -1.79 -2.33
O -0.17 2.22 1.38
H -1.34 0.52 1.28
C -0.54 1.04 0.74
C 0.28 -1.16 -0.23
S 2.02 0.22 1.30
H 0.71 2.07 1.76
H -0.26 -0.01 -2.04
C 0.57 0.04 0.59
H -0.94 1.27 -0.25
O -1.08 -1.35 -0.61

NC[C@@H]1CCCCC[C@H](C(=O)c2ccccc2)[C@@H]1/C=N/O, C17H24N2O2:

Rotational constants (GHz): 0.404, 0.211, 0.209

45
C17H24N2O2
C -2.05 1.44 -0.12
H -3.72 -2.12 1.51
C 0.59 -2.71 0.08
H 2.12 3.63 -1.64
C 2.29 1.32 0.82
C -2.86 -0.17 1.73
H 2.26 -2.42 1.23
H -4.07 1.08 0.43
N -0.08 -1.02 -2.84
O -0.84 -1.22 -4.00
H -0.15 -1.25 1.45
C -0.60 0.98 0.03
H -2.12 2.39 0.43
C 3.62 1.47 1.18
H -0.33 0.97 1.09
H -0.17 -1.43 -4.65
H -3.65 0.07 2.44
H -2.22 1.70 -1.16
O -0.09 2.70 -1.55
C -2.73 -1.69 1.64
C 4.42 2.41 0.53
H 2.60 -2.74 -0.33
C -1.84 -2.21 0.52
C -0.42 -1.61 0.45
C -0.83 -0.66 -1.87
H -1.74 -3.29 0.65
N 1.96 -2.25 0.28
C -0.22 -0.42 -0.53
H -1.95 0.25 2.16
H 0.46 -2.96 -0.97
H 0.36 -3.60 0.67
H 5.46 2.53 0.82
C 0.32 2.00 -0.64
H -2.35 -2.06 2.60
H 4.51 3.92 -1.00
H 0.86 -0.41 -0.69
H -1.90 -0.53 -2.04
C -3.14 0.50 0.38
C 1.75 2.10 -0.20
H 4.04 0.86 1.97
C 3.89 3.19 -0.49
H -3.33 -0.27 -0.37
H -2.34 -2.09 -0.45
C 2.56 3.04 -0.85
H 1.69 0.57 1.32

C[P@@](CF)c1cccnn1, C6H8FN2P:

Rotational constants (GHz): 2.067, 0.817, 0.729

18
C6H8FN2P
H 1.65 -3.67 0.69
N 1.57 -2.19 -0.71
H -1.33 -0.65 1.28
P -0.69 0.98 -1.23
H -1.02 1.79 1.08
H 0.65 2.98 -1.53
F 1.35 2.11 0.14
H -2.53 1.18 0.35
C -0.03 -0.53 -0.44
C 0.08 -2.27 1.17
C -0.52 -1.10 0.74
H -0.24 -2.77 2.07
C 0.85 1.98 -1.15
C -1.61 1.74 0.16
N 0.98 -1.07 -1.14
H 1.61 1.49 -1.76
H -1.90 2.75 -0.13
C 1.13 -2.77 0.41

Nc1ccc([C@@H]2NC(=O)[C@@H]2c2cccs2)cc1, C13H12N2OS:

Rotational constants (GHz): 0.611, 0.366, 0.281

29
C13H12N2OS
C 1.87 -0.38 2.54
H 0.71 1.44 2.88
C 0.06 1.52 -2.49
C -2.32 -1.57 1.86
H -0.21 2.36 -3.12
H -0.28 -2.05 2.60
C 0.74 0.61 2.18
H -1.33 0.76 -4.53
H -2.80 -2.53 1.97
H -3.98 -0.36 1.08
C 1.03 0.67 -0.44
C 0.67 1.74 -1.27
C -0.96 -1.31 2.20
H 2.00 1.96 0.95
H 3.47 -0.34 1.08
H 0.87 2.75 -0.94
C 1.61 0.94 0.91
C -0.60 -0.01 1.98
H -1.26 -0.88 -4.26
H 1.03 -1.47 -0.26
C 0.15 -0.85 -2.11
S -1.92 0.90 1.37
N 2.57 -0.04 1.42
C -2.96 -0.45 1.40
N -0.78 -0.00 -4.18
O 2.08 -1.16 3.43
C 0.77 -0.62 -0.88
H -0.04 -1.86 -2.43
C -0.21 0.22 -2.92

COC(=O)CN(C=O)Cc1ccco1, C9H11NO4:

Rotational constants (GHz): 0.921, 0.465, 0.351

25
C9H11NO4
H 1.30 -1.76 0.84
H -1.85 -1.65 2.44
C -0.88 -1.84 1.97
C -1.49 0.14 0.67
C -0.62 2.46 -0.12
H 2.64 -2.01 -3.44
H 0.34 4.48 0.22
O -0.56 -1.72 -1.64
H -1.83 -0.00 -0.36
O 1.68 -1.57 -1.73
C 0.49 -1.49 -1.11
N -0.56 -0.92 1.03
H 1.21 -0.08 0.31
H -0.82 2.41 -1.18
H 1.01 -1.30 -3.67
C -0.89 1.49 0.78
C 0.68 -1.03 0.32
H 0.39 3.59 2.80
O -0.17 -2.78 2.28
H -2.36 0.05 1.32
C -0.01 3.54 0.60
O -0.50 1.89 2.03
H 1.17 -2.99 -3.16
C 0.03 3.13 1.89
C 1.61 -2.00 -3.09